Calculated tautomers (isolated molecules, 298.15 K, machine-learned potential, ±0.8 kcal/mol)

tautomer A: tautomer B; ΔH (A to B) (kcal/mol); ΔG (A to B) (kcal/mol)
C=C(O)N(O)c1ccc(CO)c(OCC)c1C(C)C: CCOc1c(CO)ccc(N(O)C(C)=O)c1C(C)C; -24.5; -24.4
CCOC1C(=O)C=CC=C1F: CCOc1c(O)cccc1F; -23.5; -22.7
C=C(O)NCc1nccc(OC(F)(F)F)c1OCC: CCOc1c(OC(F)(F)F)ccnc1CNC(C)=O; -25.8; -26.9
CCOc1c(OC(F)(F)F)ccnc1CN=C(C)O: CCOc1c(OC(F)(F)F)ccnc1CNC(C)=O; -11.1; -12.8
CCOc1c([N+](=O)[O-])ccc(OC)c1NN=C1C=CN=C1: CCOc1c([N+](=O)[O-])ccc(OC)c1N=Nc1cc[nH]c1; -9.8; -9.9